Enthalpies of isomers (calculated, isolated molecules, 298.15 K)

C7H11NO4 (±0.9 kJ/mol):

isomer	relative enthalpy (kJ/mol)
COC(=O)[C@@]1([N+](=O)[O-])C[C@@H](C)C1	3
COC(=O)[C@@]1([N+](=O)[O-])C[C@H](C)C1	0

C11H18O2S (±1 kJ/mol):

isomer	relative enthalpy (kJ/mol)
O[C@H]([C@H]1CCCS1)[C@]12CC[C@@H]1CCO2	132
O[C@H]([C@@H]1CCCS1)[C@]12CC[C@@H]1CCO2	132
O[C@H]([C@H]1CCCS1)[C@@]12CC[C@H]1CCO2	131
O[C@H]([C@H]1CCCS1)[C@]12CC[C@H]1CCO2	0

C2Cl2N2S (±1.4 kJ/mol):

isomer	relative enthalpy (kJ/mol)
Clc1nnsc1Cl	100
Clc1nsc(Cl)n1	0

C4H2N4S (±1.7 kJ/mol):

isomer	relative enthalpy (kJ/mol)
c1nnc2nscc2n1	121
c1ncc2nsnc2n1	0

C13H20O6S2 (±1.3 kJ/mol):

isomer	relative enthalpy (kJ/mol)
C[C@H]1CO[C@@H](CO[C@H]2S[C@H]2C(=O)O)[C@@H](O)[C@H]2SCO[C@H]2C1	26
C[C@H]1CO[C@H](CO[C@H]2S[C@H]2C(=O)O)[C@H](O)[C@H]2SCO[C@@H]2C1	21
C[C@H]1CO[C@H](CO[C@H]2S[C@H]2C(=O)O)[C@@H](O)[C@@H]2SCO[C@@H]2C1	15
C[C@H]1CO[C@@H](CO[C@H]2S[C@H]2C(=O)O)[C@@H](O)[C@H]2SCO[C@@H]2C1	0

C11H11NO3 (±1 kJ/mol):

isomer	relative enthalpy (kJ/mol)
CO/C=C\C=C/c1ccc([N+](=O)[O-])cc1	15
CO/C=C/C=C\c1ccc([N+](=O)[O-])cc1	9
CO/C=C\C=C\c1ccc([N+](=O)[O-])cc1	5
CO/C=C/C=C/c1ccc([N+](=O)[O-])cc1	0

C9H12S (±0.8 kJ/mol):

isomer	relative enthalpy (kJ/mol)
C[C@H]1CC[C@H]1c1cccs1	6
C[C@H]1CC[C@@H]1c1cccs1	0

C4H7FOSi (±0.7 kJ/mol):

isomer	relative enthalpy (kJ/mol)
O=C[C@H](F)/C=C\[SiH3]	7
O=C[C@H](F)/C=C/[SiH3]	0